Conformers of C#C[C@@]1([Si](C)(C)C[N+](=O)[O-])CCS[C@H]1NO (computed, isolated molecules, atoms numbered as in the SMILES, hydrogens last, machine-learned potential, ±0.1 kcal/mol)

conformer: shape | energy above the lowest (kcal/mol)
1: C2-C3-Si4-C5 175°; C3-Si4-C7-N8 -106°; Si4-C7-N8-O9 85°; S13-C14-N15-O16 -70°; C14-N15-O16-H32 -102°; hydrogen bond O16-H···O9 2.23 Å | 0.00
2: C2-C3-Si4-C5 -162°; C3-Si4-C7-N8 148°; Si4-C7-N8-O9 75°; S13-C14-N15-O16 -178°; C14-N15-O16-H32 126° | 0.60
3: C2-C3-Si4-C5 62°; C3-Si4-C7-N8 175°; Si4-C7-N8-O9 -91°; S13-C14-N15-O16 -58°; C14-N15-O16-H32 -125° | 0.80
4: C2-C3-Si4-C5 -48°; C3-Si4-C7-N8 -166°; Si4-C7-N8-O9 -78°; S13-C14-N15-O16 -57°; C14-N15-O16-H32 -126° | 1.63
5: C2-C3-Si4-C5 -160°; C3-Si4-C7-N8 -66°; Si4-C7-N8-O9 97°; S13-C14-N15-O16 -176°; C14-N15-O16-H32 126° | 1.99